Reaction energies, calculated (isolated molecules, 298.15 K, ±3 kJ/mol)

reaction: type, reaction enthalpy (kJ/mol)
C=CN1CCC(CC)CC1 + Br (hydrogen bromide) → CCC1CCN(CCBr)CC1: addition of hydrogen bromide to the C=C bond, -68.4
C=CN1CCC(CC)CC1 + BrBr (bromine) → CCC1CCN(C(Br)CBr)CC1: addition of bromine to the C=C bond, -149.2
C=CN1CCC(CC)CC1 + O (water) → CCC1CCN(C(C)O)CC1: addition of water to the C=C bond, -67.1
C=CN1CCC(CC)CC1 + ClCl (chlorine) → C=CN1CCC(CCCl)CC1 + Cl (hydrogen chloride): chlorination of a saturated carbon, -141.7
C=CN1CCC(CC)CC1 + ClCl (chlorine) → C=CN1CCC(Cl)(CC)CC1 + Cl (hydrogen chloride): chlorination of a saturated carbon, -160.4
C=CN1CCC(CC)CC1 + Br (hydrogen bromide) → CCC1CCN(C(C)Br)CC1: addition of hydrogen bromide to the C=C bond, -106.6
C=CN1CCC(CC)CC1 + [H][H] (hydrogen) → CCC1CCN(CC)CC1: hydrogenation of the C=C bond, -125.0
c1ncc2c(n1)OCC2 + O[N+](=O)[O-] (nitric acid) → O=[N+]([O-])c1ncc2c(n1)OCC2 + O (water): nitration of the aromatic ring with nitric acid, -102.7
c1ncc2c(n1)OCC2 + ClCl (chlorine) → Clc1ncnc2c1CCO2 + Cl (hydrogen chloride): chlorination of the aromatic ring, -132.3
c1ncc2c(n1)OCC2 + ClCl (chlorine) → ClC1COc2ncncc21 + Cl (hydrogen chloride): chlorination of a saturated carbon, -118.1
c1ncc2c(n1)OCC2 + ClCl (chlorine) → Clc1ncc2c(n1)OCC2 + Cl (hydrogen chloride): chlorination of the aromatic ring, -124.1
c1ncc2c(n1)OCC2 + O[N+](=O)[O-] (nitric acid) → O=[N+]([O-])c1ncnc2c1CCO2 + O (water): nitration of the aromatic ring with nitric acid, -117.3
c1ncc2c(n1)OCC2 + ClCl (chlorine) → ClC1Cc2cncnc2O1 + Cl (hydrogen chloride): chlorination of a saturated carbon, -129.7
CSc1cccc(C(=O)CC#N)c1 + ClCl (chlorine) → CSc1cc(Cl)cc(C(=O)CC#N)c1 + Cl (hydrogen chloride): chlorination of the aromatic ring, -118.2
CSc1cccc(C(=O)CC#N)c1 + C#N (hydrogen cyanide) → CSc1cccc(C(O)(C#N)CC#N)c1: addition of hydrogen cyanide to the carbonyl group, -37.6
CSc1cccc(C(=O)CC#N)c1 + ClCl (chlorine) → CSc1cccc(C(=O)C(Cl)C#N)c1 + Cl (hydrogen chloride): chlorination of a saturated carbon, -88.5
CSc1cccc(C(=O)CC#N)c1 + OO (hydrogen peroxide) → CS(=O)c1cccc(C(=O)CC#N)c1 + O (water): oxidation of the sulfur atom with hydrogen peroxide, -210.5
CSc1cccc(C(=O)CC#N)c1 + O (water) → CSc1cccc(C(=O)CC(N)=O)c1: addition of water to the C≡N bond, -89.9
CSc1cccc(C(=O)CC#N)c1 + CO (methanol) → COC(O)(CC#N)c1cccc(SC)c1: addition of methanol to the carbonyl group, -43.3
CSc1cccc(C(=O)CC#N)c1 + ClCl (chlorine) → CSc1ccc(Cl)c(C(=O)CC#N)c1 + Cl (hydrogen chloride): chlorination of the aromatic ring, -106.0
CSc1cccc(C(=O)CC#N)c1 + CN (methylamine) → CN=C(CC#N)c1cccc(SC)c1 + O (water): imine formation with methylamine, -0.8